Vibrations of N#C[C@@H]1C(=O)N[C@@H]1CO, C5H6N2O2 (computed, isolated molecules, harmonic)

Vibrational wavenumbers, cm⁻¹: 58, 113, 138, 174, 239, 356, 374, 394, 403, 442, 514, 601, 689, 772, 831, 888, 996, 1006, 1080, 1095, 1130, 1139, 1188, 1225, 1291, 1330, 1350, 1396, 1414, 1428, 1512, 1880, 2292, 3037, 3089, 3103, 3126, 3628, 3824
Zero-point energy: 70.8 kcal/mol
Entropy at 298.15 K (vibrations below 60 cm^-1 counted as 60): 383.2 J/(mol K)
Rotational constants (GHz): 2.489, 1.451, 1.004